Relaxed molecules: computed positions (Å); atoms in the order of the SMILES, hydrogens last

## N#Cc1ccc(CCl)cc1

N1: at (3.583, 2.380, -0.753)
C2: at (2.639, 1.743, -0.546)
C3: at (1.470, 0.952, -0.291)
C4: at (1.171, -0.133, -1.115)
C5: at (0.042, -0.896, -0.860)
C6: at (-0.794, -0.588, 0.212)
C7: at (-2.018, -1.406, 0.470)
Cl8: at (-3.430, -0.733, -0.409)
C9: at (-0.489, 0.499, 1.028)
C10: at (0.638, 1.269, 0.785)
H11: at (1.823, -0.372, -1.943)
H12: at (-0.194, -1.736, -1.500)
H13: at (-2.284, -1.407, 1.523)
H14: at (-1.898, -2.427, 0.125)
H15: at (-1.138, 0.745, 1.858)
H16: at (0.878, 2.111, 1.417)

Triple bond: N1#C2
Aromatic bonds: C3:C4, C3:C10, C4:C5, C5:C6, C6:C9, C9:C10

## FC(F)(F)/C=C/C=C/C=C/S

F1: at (-3.439, 3.117, -0.378)
C2: at (-2.132, 3.166, -0.073)
F3: at (-2.040, 3.261, 1.256)
F4: at (-1.665, 4.313, -0.587)
C5: at (-1.405, 1.990, -0.622)
C6: at (-0.737, 1.124, 0.147)
C7: at (-0.028, -0.023, -0.372)
C8: at (0.641, -0.884, 0.420)
C9: at (1.356, -2.038, -0.069)
C10: at (2.017, -2.875, 0.749)
S11: at (2.919, -4.297, 0.301)
H12: at (-1.460, 1.886, -1.697)
H13: at (-0.716, 1.277, 1.219)
H14: at (-0.045, -0.183, -1.444)
H15: at (0.650, -0.713, 1.492)
H16: at (1.348, -2.217, -1.138)
H17: at (2.026, -2.699, 1.817)
H18: at (2.709, -4.206, -1.018)

Double bonds: C5=C6, C7=C8, C9=C10

## O=C(CC(F)F)SCC1CCC1

O1: at (0.795, 1.995, 0.242)
C2: at (1.541, 1.239, -0.335)
C3: at (2.463, 1.705, -1.442)
C4: at (1.741, 2.658, -2.359)
F5: at (2.617, 3.163, -3.267)
F6: at (0.788, 1.985, -3.055)
S7: at (1.696, -0.474, 0.038)
C8: at (0.481, -0.596, 1.372)
C9: at (-0.926, -0.761, 0.850)
C10: at (-1.297, -2.064, 0.109)
C11: at (-2.673, -2.009, 0.809)
C12: at (-2.044, -1.080, 1.870)
H13: at (3.299, 2.231, -0.981)
H14: at (2.852, 0.871, -2.026)
H15: at (1.263, 3.483, -1.838)
H16: at (0.582, 0.300, 1.983)
H17: at (0.783, -1.464, 1.960)
H18: at (-1.202, 0.108, 0.252)
H19: at (-0.700, -2.899, 0.481)
H20: at (-1.267, -2.062, -0.978)
H21: at (-3.107, -2.945, 1.150)
H22: at (-3.403, -1.477, 0.203)
H23: at (-1.647, -1.655, 2.709)
H24: at (-2.635, -0.252, 2.254)

Double bond: O1=C2